Calculated bonds broken and formed (gas phase, 298.15 K, bond dissociation enthalpies in kJ/mol, from a machine-learned potential, ±1.9 kJ/mol):

C=CCNC=CCN + hydrogen ([H][H]) -> ammonia (N) + C=CCNC=CC
Broken: N-C in C=CCNC=CCN 287.4, H-H in hydrogen ([H][H]) 435.4
Formed: N-H in ammonia (N) 448.6, C-H in C=CCNC=CC 350.1
ΔH = 722.8 - 798.7 = -75.9 kJ/mol